Computed proton affinities (isolated molecules, 298.15 K, ±1.9 kJ/mol)

**C=Cc1ccncc1**

ion formed: atom, proton affinity (kJ/mol)
C=Cc1cc[nH+]cc1: N, 947.5

**CC#CC=CC(C)=O**

CC#CC=CC(C)=[OH+]: O, 868.3

**CC#CC=CCO**

CC#CC=CC[OH2+]: O, 823.2

**CC#CC=CN**

CC#CC=C[NH3+]: N, 878.1

**CC#CC=CO**

CC#CC=C[OH2+]: O, 745.8

**CC(=O)C=CBr**

CC(=[OH+])C=CBr: O, 833.8

**CC(=O)C=CC(=O)OO**

CC(=[OH+])C=CC(=O)OO: O, 793.1

**CC(=O)C=CC1CCC1**

CC(=[OH+])C=CC1CCC1: O, 869.0